Reaction energies (calculated, gas phase, 298.15 K, ±0.6 kcal/mol)

reaction: type; reaction enthalpy (kcal/mol); ΔG (kcal/mol)
- C1CN(C2CC2)CCN1 + hydrogen ([H][H]) → CC(C)N1CCNCC1: opening of the three-membered ring with hydrogen; -35.0; -27.1
- C1CN(C2CC2)CCN1 + chlorine (ClCl) → ClC1CN(C2CC2)CCN1 + hydrogen chloride (Cl): chlorination of a saturated carbon; -32.2; -31.7